# Electron affinities of radicals, computed (isolated molecules, 298.15 K, ±3 kJ/mol)

| radical | anion | electron affinity (kJ/mol) |
| --- | --- | --- |
| Cc1ccnc([C](CCO)S(=O)(=O)Nc2ncns2)c1C=NO | Cc1ccnc([C-](CCO)S(=O)(=O)Nc2ncns2)c1C=NO | 287 |
| Cc1ccnc(C(CCO)S(=O)(=O)[N]c2ncns2)c1C=NO | Cc1ccnc(C(CCO)S(=O)(=O)[N-]c2ncns2)c1C=NO | 389 |
| Cc1ccnc(C(CCO)S(=O)(=O)Nc2ncns2)c1C=N[O] | Cc1ccnc(C(CCO)S(=O)(=O)Nc2ncns2)c1C=N[O-] | 282 |